Tautomers (computed, gas phase, 298.15 K, ±1.5 kJ/mol)

| tautomer A | tautomer B | ΔH (A to B) (kJ/mol) | ΔG (A to B) (kJ/mol) |
| --- | --- | --- | --- |
| COCC=CC=CO | COCC=CCC=O | -15 | -17 |
| COCC=CC=[N+]([O-])O | COCC=CC[N+](=O)[O-] | -31 | -33 |
| C=C(O)OC=CCOC | COCC=COC(C)=O | -109 | -112 |
| COCCC=S | COCC=CS | -2 | 0 |
| CS(=O)(=O)C=CC=CO | CS(=O)(=O)C=CCC=O | -8 | -10 |
| CS(=O)(=O)CCC=N | CS(=O)(=O)CC=CN | -7 | -4 |
| CS(=O)(=O)CCC=O | CS(=O)(=O)CC=CO | 18 | 23 |
| CS(=O)(=O)CCC=S | CS(=O)(=O)CC=CS | -7 | -8 |
| CSC=CC=CO | CSC=CCC=O | -16 | -22 |
| CSC=CCN=C(C)O | CSC=CCNC(C)=O | -46 | -53 |
| C=C(O)NCC=CSC | CSC=CCNC(C)=O | -101 | -105 |
| CSC=CC=[N+]([O-])O | CSC=CC[N+](=O)[O-] | -23 | -24 |
| CSCCC=N | CSCC=CN | -4 | -1 |